Calculated electron affinities of radicals (isolated molecules, 298.15 K, ±2 kJ/mol)

{"radical": "CCC[N]CC(C)(C)C", "anion": "CCC[N-]CC(C)(C)C", "electron_affinity_kj_per_mol": 88.7}
{"radical": "COc1cccc([NH])n1", "anion": "COc1cccc([NH-])n1", "electron_affinity_kj_per_mol": 190.3}
{"radical": "[CH2]C(=O)OC1CN1OC", "anion": "[CH2-]C(=O)OC1CN1OC", "electron_affinity_kj_per_mol": 201.8}
{"radical": "[O]C(=O)Cc1ccon1", "anion": "O=C([O-])Cc1ccon1", "electron_affinity_kj_per_mol": 367.6}
{"radical": "O=C(O)[CH]c1ccon1", "anion": "O=C(O)[CH-]c1ccon1", "electron_affinity_kj_per_mol": 229.9}